**Bonds broken and formed (calculated, isolated molecules, 298.15 K, bond dissociation enthalpies in kJ/mol, ±2 kJ/mol)**

NC1=CC2CCC1C2 + ClCl (chlorine) -> NCl + ClC1=CC2CCC1C2
Broken: N-C in NC1=CC2CCC1C2 443, Cl-Cl in ClCl (chlorine) 242
Formed: N-Cl in NCl 256, C-Cl in ClC1=CC2CCC1C2 417
ΔH = 685 - 673 = 12 kJ/mol